Calculated electron affinities of radicals (gas phase, 298.15 K, ±0.4 kcal/mol)

| radical | anion | electron affinity (kcal/mol) |
| --- | --- | --- |
| N#CC1=CC([NH])C1 | N#CC1=CC([NH-])C1 | 37.7 |